## Isomers of C13H14F2O (computed, isolated molecules, 298.15 K, ±0.3 kcal/mol)

isomer	enthalpy above the lowest of these (kcal/mol)
C=C(CO/C=C\c1ccc(C)cc1)C(F)F	0.0
C=C(CO/C=C/c1ccc(C)cc1)C(F)F	0.5